Calculated reaction thermochemistry (gas phase, 298.15 K, ±0.6 kcal/mol):

| reaction | ΔH (kcal/mol) |
| --- | --- |
| CN(C)CNN ⇌ CN(C)C=NN + hydrogen, [H][H] | 12.8 |
| CN(C=NN)CCl + hydrogen chloride, Cl ⇌ CN(C)C=NN + chlorine, ClCl | 33.1 |
| CN(C)COCCC1CC=CCC1 ⇌ C=CCCOCN(C)C + 1,3-butadiene, C=CC=C | 39.8 |
| CCCCOCN(C)C ⇌ C=CCCOCN(C)C + hydrogen, [H][H] | 29.9 |
| CC(O)CCOCN(C)C ⇌ C=CCCOCN(C)C + water, O | 13.8 |
| CN(C)COCCCCBr ⇌ C=CCCOCN(C)C + hydrogen bromide, Br | 17.3 |
| 1-butene, C=CCC + COCN(C)C ⇌ C=CCCOCN(C)C + methane, C | -5.7 |
| CN(C)COCCCCO ⇌ C=CCCOCN(C)C + water, O | 9.5 |
| C=CCCOC(Cl)N(C)C + hydrogen chloride, Cl ⇌ C=CCCOCN(C)C + chlorine, ClCl | 37.1 |
| CC(Cl)CCOCN(C)C ⇌ C=CCCOCN(C)C + hydrogen chloride, Cl | 18.9 |
| dimethyl sulfoxide, CS(C)=O + water, O ⇌ dimethyl sulfide, CSC + hydrogen peroxide, OO | 52.6 |
| CSCCl + hydrogen chloride, Cl ⇌ dimethyl sulfide, CSC + chlorine, ClCl | 27.7 |
| ClC1Sc2ccccc21 + hydrogen chloride, Cl ⇌ c1ccc2c(c1)CS2 + chlorine, ClCl | 27.2 |
| O=[N+]([O-])c1ccc2c(c1)SC2 + water, O ⇌ c1ccc2c(c1)CS2 + nitric acid, O[N+](=O)[O-] | 30.3 |
| O=S1Cc2ccccc21 + water, O ⇌ c1ccc2c(c1)CS2 + hydrogen peroxide, OO | 49.9 |
| Clc1ccc2c(c1)CS2 + hydrogen chloride, Cl ⇌ c1ccc2c(c1)CS2 + chlorine, ClCl | 28.9 |
| O=[N+]([O-])c1cccc2c1CS2 + water, O ⇌ c1ccc2c(c1)CS2 + nitric acid, O[N+](=O)[O-] | 30.6 |
| Clc1cccc2c1CS2 + hydrogen chloride, Cl ⇌ c1ccc2c(c1)CS2 + chlorine, ClCl | 29.7 |
| CSc1cc(Cl)nc(S)n1 + hydrogen chloride, Cl ⇌ CSc1ccnc(S)n1 + chlorine, ClCl | 30.4 |
| CSc1nc(S)ncc1Cl + hydrogen chloride, Cl ⇌ CSc1ccnc(S)n1 + chlorine, ClCl | 27.3 |
| CSc1nc(S)ncc1[N+](=O)[O-] + water, O ⇌ CSc1ccnc(S)n1 + nitric acid, O[N+](=O)[O-] | 25.4 |
| CSc1cc([N+](=O)[O-])nc(S)n1 + water, O ⇌ CSc1ccnc(S)n1 + nitric acid, O[N+](=O)[O-] | 26.5 |
| CS(=O)c1ccnc(S)n1 + water, O ⇌ CSc1ccnc(S)n1 + hydrogen peroxide, OO | 46.4 |
| Sc1nccc(SCCl)n1 + hydrogen chloride, Cl ⇌ CSc1ccnc(S)n1 + chlorine, ClCl | 25.2 |
| C=CCC(O)F + hydrogen chloride, Cl ⇌ C=CCC(F)Cl + water, O | 4.0 |
| CC(O)CC(F)Cl ⇌ C=CCC(F)Cl + water, O | 13.3 |
| FC(Cl)CC(Br)CBr ⇌ C=CCC(F)Cl + bromine, BrBr | 29.1 |
| C=CC=CF + hydrogen chloride, Cl ⇌ C=CCC(F)Cl | -12.6 |
| 1-butene, C=CCC + FCCl ⇌ C=CCC(F)Cl + methane, C | -8.4 |
| FC(Cl)CCCBr ⇌ C=CCC(F)Cl + hydrogen bromide, Br | 17.1 |
| CC(Br)CC(F)Cl ⇌ C=CCC(F)Cl + hydrogen bromide, Br | 19.6 |
| CCCC(F)Cl ⇌ C=CCC(F)Cl + hydrogen, [H][H] | 30.7 |